Reaction enthalpies from bond strengths (computed, isolated molecules, 298.15 K, bond dissociation enthalpies in kcal/mol, machine-learned potential, ±0.6 kcal/mol):

C=NC(=O)Cc1ccc(C#N)cc1 + hydrogen peroxide, OO → C=NO + N#Cc1ccc(CC(=O)O)cc1: ΔH -45.7 kcal/mol
  broken: N-C in C=NC(=O)Cc1ccc(C#N)cc1 74.4, O-O in hydrogen peroxide, OO 50.1
  formed: N-O in C=NO 61.2, C-O in N#Cc1ccc(CC(=O)O)cc1 109.0

C[Si](C)(C)c1cccc(NCc2ccccc2)c1 + hydrogen, [H][H] → C[Si](C)(C)c1cccc(N)c1 + toluene, Cc1ccccc1: ΔH -14.5 kcal/mol
  broken: N-C in C[Si](C)(C)c1cccc(NCc2ccccc2)c1 61.5, H-H in hydrogen, [H][H] 104.1
  formed: N-H in C[Si](C)(C)c1cccc(N)c1 90.6, C-H in toluene, Cc1ccccc1 89.5